Distorted molecules: calculated positions (bohr), displacements from the relaxed shape (bohr), forces (hartree/bohr, ±0.00018) and work on the way back, half of force times distance (hartree); atoms in the order of the SMILES, hydrogens last

CO/C(CCC(C)=O)=N/CBr

{"atoms": ["C", "O", "C", "C", "C", "C", "C", "O", "N", "C", "Br", "H", "H", "H", "H", "H", "H", "H", "H", "H", "H", "H", "H"],
 "positions": [[0.538, -2.876, -4.42], [0.301, -2.8, -1.911], [-1.429, -1.034, -1.238], [-1.535, -1.18, 1.661], [0.915, -0.677, 2.743], [2.066, 1.542, 2.123], [5.138, 2.159, 2.931], [0.871, 3.459, 1.069], [-2.822, 0.0, -2.665], [-4.522, 1.982, -1.756], [-7.519, 0.45, -0.259], [1.974, -4.462, -4.992], [-1.105, -3.586, -5.422], [0.968, -1.217, -5.349], [-2.289, -2.75, 2.453], [-2.681, 0.423, 2.135], [1.029, -0.748, 4.825], [2.411, -2.129, 2.49], [6.183, 1.166, 1.797], [5.481, 3.934, 2.728], [5.462, 1.534, 4.897], [-5.207, 2.822, -3.364], [-3.913, 3.363, -0.31]],
 "displacements": [[-0.007, 0.037, 0.208], [-0.012, -0.106, 0.036], [0.035, 0.044, -0.12], [0.0, -0.138, -0.059], [-0.156, 0.022, -0.14], [-0.177, -0.278, -0.09], [0.157, -0.012, 0.032], [-0.158, -0.001, -0.1], [0.009, -0.101, 0.037], [0.056, 0.045, 0.041], [0.104, 0.054, 0.012], [-0.088, -0.205, -0.06], [0.11, 0.007, 0.021], [-0.031, -0.126, 0.108], [0.046, 0.089, 0.118], [0.12, -0.017, -0.227], [0.087, 0.039, -0.119], [0.058, 0.08, 0.174], [0.053, 0.21, 0.102], [-0.05, -0.195, 0.102], [0.143, -0.062, 0.049], [0.123, -0.195, -0.002], [-0.106, 0.186, 0.041]],
 "forces": [[0.0297, -0.0955, -0.0781], [-0.0059, 0.0173, 0.0288], [0.0517, -0.0876, 0.1227], [-0.0051, 0.0696, -0.0412], [0.0385, -0.0802, 0.0502], [0.0446, 0.1975, -0.0455], [-0.1318, -0.0791, 0.0709], [0.0483, -0.0874, 0.0403], [-0.0631, 0.0796, -0.0666], [0.0122, -0.0284, 0.0238], [-0.0074, -0.0031, 0.0028], [-0.0165, 0.0343, 0.0171], [-0.0134, 0.0016, 0.0058], [0.016, 0.0408, -0.0106], [-0.0279, -0.0536, 0.0102], [-0.0114, 0.0039, 0.0109], [-0.0125, 0.0043, 0.0009], [-0.0116, -0.0031, -0.0112], [0.0618, -0.0609, -0.0656], [0.0134, 0.1139, -0.0119], [-0.003, 0.003, -0.0096], [-0.0162, 0.0263, -0.0318], [0.0096, -0.0131, -0.0122]],
 "work": [[0.01], [0.0004], [0.0084], [0.0036], [0.0074], [0.0294], [0.0087], [0.0058], [0.0055], [-0.0002], [0.0005], [0.0033], [0.0007], [0.0034], [0.0024], [0.002], [0.0005], [0.0014], [0.0081], [0.012], [0.0005], [0.0035], [0.002]]}

Sum of the work: 0.1193 hartree. Energy above the relaxed shape: 0.1176 hartree

C/N=C(\CCl)CC(=O)O

{"atoms": ["C", "N", "C", "C", "Cl", "C", "C", "O", "O", "H", "H", "H", "H", "H", "H", "H", "H"],
 "positions": [[2.229, 2.552, 2.568], [0.831, 1.732, 0.35], [0.087, -0.541, 0.125], [0.584, -2.595, 2.038], [-1.858, -2.563, 4.37], [-1.424, -1.373, -2.137], [-2.217, 0.531, -4.157], [-3.453, -0.17, -5.929], [-1.486, 2.914, -3.876], [4.244, 2.268, 2.258], [1.911, 4.564, 2.821], [1.49, 1.282, 4.806], [0.54, -4.448, 1.157], [2.369, -2.337, 3.011], [-0.387, -2.86, -3.122], [-3.153, -2.277, -1.464], [-0.478, 3.03, -2.305]],
 "displacements": [[0.0, 0.0, 0.0], [0.0, 0.0, 0.0], [0.0, 0.0, 0.0], [0.0, 0.0, 0.0], [0.0, 0.0, 0.0], [0.0, 0.0, 0.0], [0.0, 0.0, 0.0], [0.0, 0.0, 0.0], [0.0, 0.0, 0.0], [0.0, 0.0, 0.0], [0.0, 0.0, 0.0], [-0.171, -0.292, 0.516], [0.0, 0.0, 0.0], [0.0, 0.0, 0.0], [0.0, 0.0, 0.0], [0.0, 0.0, 0.0], [0.0, 0.0, 0.0]],
 "forces": [[-0.0225, -0.0343, 0.0549], [0.0026, 0.0, 0.0094], [-0.0011, -0.0024, -0.0011], [0.0001, -0.0008, 0.0], [-0.0004, -0.0006, -0.0003], [0.0008, 0.0007, -0.0002], [-0.0004, -0.0006, -0.0006], [0.0005, 0.0006, 0.0009], [0.0004, -0.0001, 0.0003], [-0.0005, -0.0036, 0.0038], [-0.0026, -0.0026, 0.0049], [0.0247, 0.0429, -0.0708], [-0.0002, 0.0004, -0.0002], [-0.0004, 0.0002, -0.0003], [0.0001, -0.0002, 0.0], [-0.0003, -0.0001, 0.0003], [-0.0006, 0.0004, -0.001]],
 "work": [[0.0], [0.0], [0.0], [0.0], [0.0], [0.0], [0.0], [0.0], [0.0], [0.0], [0.0], [0.0266], [0.0], [0.0], [0.0], [0.0], [0.0]]}

Sum of the work: 0.0266 hartree. Energy above the relaxed shape: 0.0362 hartree

C=C[C@@H](N=C=O)P(C)C

{"atoms": ["C", "C", "C", "N", "C", "O", "P", "C", "C", "H", "H", "H", "H", "H", "H", "H", "H", "H", "H"],
 "positions": [[5.065, -0.782, 1.365], [3.33, 1.018, 1.645], [1.158, 1.473, -0.11], [1.32, -0.146, -2.304], [0.601, -0.046, -4.457], [0.006, -0.177, -6.587], [-1.846, 1.465, 1.684], [-1.914, -2.322, 2.083], [-4.14, 1.49, -0.858], [5.029, -2.04, -0.243], [6.556, -1.01, 2.737], [3.382, 2.269, 3.267], [1.191, 3.45, -0.712], [-1.634, -3.29, 0.287], [-3.74, -2.862, 2.864], [-0.448, -2.902, 3.404], [-6.032, 1.233, -0.093], [-3.858, 0.125, -2.376], [-4.026, 3.397, -1.626]],
 "displacements": [[0.0, 0.0, 0.0], [0.0, 0.0, 0.0], [0.0, 0.0, 0.0], [0.0, 0.0, 0.0], [0.0, 0.0, 0.0], [0.0, 0.0, 0.0], [0.008, 0.345, -0.036], [0.0, 0.0, 0.0], [0.0, 0.0, 0.0], [0.0, 0.0, 0.0], [0.0, 0.0, 0.0], [0.0, 0.0, 0.0], [0.0, 0.0, 0.0], [0.0, 0.0, 0.0], [0.0, 0.0, 0.0], [0.0, 0.0, 0.0], [0.0, 0.0, 0.0], [0.0, 0.0, 0.0], [0.0, 0.0, 0.0]],
 "forces": [[-0.0013, 0.0011, -0.0006], [-0.0014, -0.0002, 0.0015], [0.005, 0.0113, -0.0073], [-0.0026, 0.0005, 0.004], [-0.0009, -0.0002, -0.001], [0.0003, 0.0001, 0.0004], [-0.002, -0.0697, 0.0103], [-0.0013, 0.0321, 0.0075], [-0.0022, 0.0131, -0.0077], [-0.0001, -0.0001, 0.0002], [0.0003, 0.0001, 0.0002], [0.0004, -0.0003, -0.0001], [0.0072, 0.0017, -0.0044], [0.0005, 0.0062, -0.0012], [-0.0004, 0.002, -0.0002], [0.0004, 0.0015, -0.0002], [0.0007, 0.0005, 0.0016], [0.0029, -0.0005, 0.003], [-0.0057, 0.0009, -0.0061]],
 "work": [[0.0], [0.0], [0.0], [0.0], [0.0], [0.0], [0.0122], [0.0], [0.0], [0.0], [0.0], [0.0], [0.0], [0.0], [0.0], [0.0], [0.0], [0.0], [0.0]]}

Sum of the work: 0.0122 hartree. Energy above the relaxed shape: 0.0136 hartree

C#CC(=O)C(=O)OC(C)=O

{"atoms": ["C", "C", "C", "O", "C", "O", "O", "C", "C", "O", "H", "H", "H", "H"],
 "positions": [[-0.849, -2.463, -6.924], [-0.151, -1.437, -4.5], [0.675, -0.826, -2.239], [2.669, 1.219, -2.189], [0.14, -2.464, -0.244], [-1.198, -4.513, -0.448], [0.291, -1.303, 2.098], [-0.467, 0.933, 2.212], [0.661, 2.791, 4.738], [-2.346, 2.315, 0.635], [-1.728, -2.601, -8.671], [-0.805, 4.232, 4.856], [2.97, 2.739, 4.194], [-0.186, 1.257, 6.063]],
 "displacements": [[0.212, -0.375, -0.1], [-0.005, 0.095, 0.315], [-0.211, 0.018, 0.152], [0.121, 0.532, -0.105], [0.292, -0.107, -0.102], [-0.299, -0.045, -0.111], [0.126, -0.085, -0.062], [0.113, -0.348, -0.103], [0.109, 0.271, 0.163], [-0.35, 0.133, -0.169], [0.128, -0.029, -0.066], [-0.558, -0.159, 0.058], [0.383, 0.096, -0.11], [-0.389, -0.118, -0.182]],
 "forces": [[0.0618, 0.082, 0.2114], [-0.0769, -0.0864, -0.251], [0.1395, 0.1168, -0.0181], [-0.095, -0.097, 0.0121], [-0.1175, -0.1013, 0.0416], [0.0824, 0.0921, 0.0101], [0.0281, -0.0624, -0.0041], [-0.1063, 0.2165, -0.0226], [-0.0072, -0.1092, -0.0557], [0.1114, -0.1048, 0.0802], [-0.0098, -0.0027, -0.0238], [0.0235, 0.0153, -0.0092], [-0.0717, 0.0142, 0.0298], [0.0377, 0.0268, -0.0007]],
 "work": [[0.0194], [0.0434], [0.015], [0.0322], [0.0139], [0.015], [-0.0045], [0.0425], [0.0197], [0.0332], [-0.0002], [0.008], [0.0147], [0.0089]]}

Sum of the work: 0.2612 hartree. Energy above the relaxed shape: 0.3183 hartree

COC(=O)C=C=CCCF

{"atoms": ["C", "O", "C", "O", "C", "C", "C", "C", "C", "F", "H", "H", "H", "H", "H", "H", "H", "H", "H"],
 "positions": [[-2.358, -4.016, 4.093], [-1.995, -2.05, 2.271], [-4.064, -1.51, 0.908], [-6.061, -2.577, 1.159], [-3.643, 0.535, -0.95], [-1.506, 1.777, -1.154], [0.625, 2.996, -1.372], [2.759, 2.137, -3.039], [5.242, 1.537, -1.624], [5.916, 3.781, -0.324], [-3.772, -3.458, 5.474], [-0.535, -4.275, 4.988], [-2.968, -5.744, 3.168], [-5.248, 0.964, -2.136], [0.914, 4.687, -0.255], [2.215, 0.434, -4.061], [3.192, 3.599, -4.427], [6.653, 0.956, -2.745], [4.763, 0.177, -0.07]],
 "displacements": [[0.0, 0.0, 0.0], [0.0, 0.0, 0.0], [0.0, 0.0, 0.0], [0.0, 0.0, 0.0], [0.0, 0.0, 0.0], [0.0, 0.0, 0.0], [0.0, 0.0, 0.0], [0.0, 0.0, 0.0], [0.123, -0.05, -0.098], [0.0, 0.0, 0.0], [0.0, 0.0, 0.0], [0.0, 0.0, 0.0], [0.0, 0.0, 0.0], [0.0, 0.0, 0.0], [0.0, 0.0, 0.0], [0.0, 0.0, 0.0], [0.0, 0.0, 0.0], [0.0, 0.0, 0.0], [0.0, 0.0, 0.0]],
 "forces": [[0.0002, 0.0003, 0.0001], [-0.0002, -0.0001, -0.0001], [0.0005, 0.0005, 0.0001], [-0.0004, -0.0004, 0.0001], [0.0004, 0.0003, 0.0002], [0.0001, -0.0008, -0.0004], [0.0059, -0.0013, 0.003], [0.0157, -0.0062, -0.0048], [-0.0888, 0.0301, 0.073], [0.0061, -0.0107, -0.0107], [0.0, 0.0, -0.0001], [0.0, 0.0001, 0.0001], [-0.0001, -0.0003, -0.0001], [-0.0001, 0.0, -0.0004], [0.0, 0.0001, 0.0], [-0.0016, 0.0002, -0.0013], [-0.0014, 0.0005, -0.0008], [0.0532, -0.0184, -0.0408], [0.0105, 0.0061, -0.017]],
 "work": [[0.0], [0.0], [0.0], [0.0], [0.0], [0.0], [0.0], [0.0], [0.0098], [0.0], [0.0], [0.0], [0.0], [0.0], [0.0], [0.0], [0.0], [0.0], [0.0]]}

Sum of the work: 0.0098 hartree. Energy above the relaxed shape: 0.0092 hartree

COC(=O)/C=C/C=C/C=C\CCl

{"atoms": ["C", "O", "C", "O", "C", "C", "C", "C", "C", "C", "C", "Cl", "H", "H", "H", "H", "H", "H", "H", "H", "H", "H", "H"],
 "positions": [[-8.044, -6.33, 2.73], [-7.174, -3.878, 2.299], [-4.163, -3.928, 1.202], [-2.923, -5.727, 1.299], [-3.567, -0.92, 0.993], [-1.137, -0.913, 0.469], [0.055, 1.928, 0.144], [2.518, 2.413, -0.714], [3.626, 4.815, -1.147], [5.888, 5.182, -1.648], [7.909, 3.251, -2.097], [9.156, 3.468, -5.105], [-7.647, -7.311, 1.088], [-6.653, -7.234, 4.063], [-9.759, -6.174, 3.072], [-4.971, 0.389, 1.168], [-0.088, -2.015, 0.234], [-1.478, 3.659, -0.183], [3.88, 0.807, -0.762], [1.903, 6.197, -1.213], [6.42, 7.158, -1.882], [9.219, 3.737, -0.794], [7.5, 1.484, -1.62]],
 "displacements": [[-0.234, -0.049, 0.213], [-0.339, -0.07, 0.279], [0.196, -0.171, -0.247], [0.128, -0.102, -0.058], [-0.061, 0.232, 0.027], [-0.045, -0.22, 0.137], [0.149, 0.135, 0.301], [0.17, 0.208, 0.048], [0.276, 0.112, 0.091], [0.133, -0.103, 0.16], [0.035, -0.209, -0.051], [0.087, 0.006, 0.121], [-0.081, 0.177, 0.215], [0.183, -0.111, -0.053], [0.038, -0.159, 0.137], [-0.084, 0.043, 0.029], [-0.271, 0.278, 0.042], [-0.098, 0.276, -0.167], [0.283, 0.217, 0.134], [-0.1, -0.044, -0.098], [0.181, -0.085, 0.268], [-0.243, -0.255, 0.064], [0.166, -0.046, 0.006]],
 "forces": [[0.1891, -0.0075, -0.008], [0.0724, 0.0252, -0.0341], [-0.1008, 0.0855, 0.0544], [0.012, -0.0215, -0.0118], [0.0302, -0.1395, -0.012], [-0.2307, 0.4263, 0.0499], [-0.0144, 0.0029, -0.0428], [-0.0316, -0.0613, 0.0329], [-0.1819, -0.0018, 0.0175], [0.1131, 0.0426, -0.0398], [-0.0234, 0.0684, -0.0099], [0.0071, -0.0007, -0.0185], [-0.0058, -0.0301, -0.0384], [-0.0293, 0.0028, 0.0041], [-0.1576, 0.0016, 0.0443], [-0.0296, 0.0314, 0.0057], [0.2718, -0.3116, -0.0574], [0.0409, -0.0477, 0.0188], [-0.0166, 0.0075, 0.0018], [0.047, -0.0063, 0.0062], [0.0091, -0.0059, -0.0044], [0.0568, 0.0163, 0.0338], [-0.0278, -0.0764, 0.0075]],
 "work": [[0.0228], [0.0179], [0.0239], [-0.0022], [0.0173], [0.0383], [0.0073], [0.0083], [0.0244], [-0.0021], [0.0073], [0.0008], [0.0066], [0.0029], [0.0001], [-0.002], [0.0813], [0.0102], [0.0014], [0.0025], [-0.0005], [0.0079], [0.0005]]}

Sum of the work: 0.2749 hartree. Energy above the relaxed shape: 0.2645 hartree